## Calculated electron affinities of radicals (isolated molecules, 298.15 K, machine-learned potential, ±0.5 kcal/mol)

radical: anion, electron affinity (kcal/mol)
c1cc2c([nH]1)CNC[N]2: c1cc2c([nH]1)CNC[N-]2, 20.3
c1cc2c([nH]1)C[N]CN2: c1cc2c([nH]1)C[N-]CN2, 25.7
C1=CC2=C(CNCN2)[N]1: c1cc2c([n-]1)CNCN2, 38.3
C=C(C)c1cccc([NH])c1: C=C(C)c1cccc([NH-])c1, 39.4